Conformers, calculated (isolated molecules, atoms numbered as in the SMILES, hydrogens last, from a machine-learned potential, ±0.1 kcal/mol):

C1CCCC(CC[C@@H]2CC[C@@H]3CC[C@@H]3C2)CCC1:

conformer: shape | relative energy (kcal/mol)
1: C4-C5-C6-C7 175°; C5-C6-C7-C8 -173°; C6-C7-C8-C9 -60° | 0.00
2: C4-C5-C6-C7 -178°; C5-C6-C7-C8 58°; C6-C7-C8-C9 179° | 0.08
3: C4-C5-C6-C7 -175°; C5-C6-C7-C8 174°; C6-C7-C8-C9 -178° | 0.15
4: C4-C5-C6-C7 -176°; C5-C6-C7-C8 175°; C6-C7-C8-C9 -61° | 0.58
5: C4-C5-C6-C7 63°; C5-C6-C7-C8 172°; C6-C7-C8-C9 -175° | 1.11

C1CCCC(CC[C@@H]2CC[C@@H]3CC[C@H]3C2)CCC1:

1: C4-C5-C6-C7 -60°; C5-C6-C7-C8 -166°; C6-C7-C8-C9 -61°; C7 on C8 axial; C12 on C11 equatorial; C13 on C14 equatorial | 0.00
2: C4-C5-C6-C7 -175°; C5-C6-C7-C8 165°; C6-C7-C8-C9 -175°; C7 on C8 axial; C12 on C11 equatorial; C13 on C14 equatorial | 1.00
3: C4-C5-C6-C7 -176°; C5-C6-C7-C8 54°; C6-C7-C8-C9 -179°; C7 on C8 axial; C12 on C11 equatorial; C13 on C14 equatorial | 1.05
4: C4-C5-C6-C7 -70°; C5-C6-C7-C8 175°; C6-C7-C8-C9 -175°; C7 on C8 axial; C12 on C11 equatorial; C13 on C14 equatorial | 1.21

C1CCCC(CC[C@@H]2CC[C@H]3CC[C@H]3C2)CCC1:

1: C4-C5-C6-C7 -59°; C5-C6-C7-C8 -178°; C6-C7-C8-C9 -171° | 0.00
2: C4-C5-C6-C7 176°; C5-C6-C7-C8 -56°; C6-C7-C8-C9 -60° | 0.25
3: C4-C5-C6-C7 -169°; C5-C6-C7-C8 -180°; C6-C7-C8-C9 -61° | 0.31
4: C4-C5-C6-C7 172°; C5-C6-C7-C8 97°; C6-C7-C8-C9 -166° | 1.51
5: C4-C5-C6-C7 172°; C5-C6-C7-C8 -170°; C6-C7-C8-C9 -61° | 1.76

C1CCCC(CC[C@@H]2CCCNCNC2)CC1:

1: C4-C5-C6-C7 -74°; C5-C6-C7-C8 177°; C6-C7-C8-C9 61° | 0.00
2: C4-C5-C6-C7 59°; C5-C6-C7-C8 -169°; C6-C7-C8-C9 -63° | 0.21
3: C4-C5-C6-C7 -178°; C5-C6-C7-C8 55°; C6-C7-C8-C9 -176° | 0.39
4: C4-C5-C6-C7 56°; C5-C6-C7-C8 178°; C6-C7-C8-C9 61° | 0.77
5: C4-C5-C6-C7 -69°; C5-C6-C7-C8 -62°; C6-C7-C8-C9 -128° | 0.96